# Bonds broken and formed (computed, isolated molecules, 298.15 K, bond dissociation enthalpies in kcal/mol, machine-learned potential, ±0.5 kcal/mol)

C=Cc1cc(CC)cs1 + N -> CCN + C=Cc1cccs1; broken C-C in C=Cc1cc(CC)cs1 105.0, N-H in N 107.2; formed C-N in CCN 85.1, C-H in C=Cc1cccs1 115.5; ΔH 212.2 - 200.6 = 11.6 kcal/mol